**Reaction enthalpies from bond strengths, computed (isolated molecules, 298.15 K, bond dissociation enthalpies in kcal/mol, machine-learned potential, ±0.5 kcal/mol)**

N#Cc1ccc(CC(=O)OO)cc1 + methane, C → methyl hydroperoxide, COO + N#Cc1ccc(CC=O)cc1
Broken: O-C in N#Cc1ccc(CC(=O)OO)cc1 82.1, C-H in methane, C 104.7
Formed: O-C in methyl hydroperoxide, COO 68.0, C-H in N#Cc1ccc(CC=O)cc1 89.2
ΔH = 186.8 - 157.2 = 29.6 kcal/mol

NCC(=O)OO + hydrogen sulfide, S → O=C(CS)OO + ammonia, N
Broken: C-N in NCC(=O)OO 82.0, S-H in hydrogen sulfide, S 90.9
Formed: C-S in O=C(CS)OO 68.7, N-H in ammonia, N 107.2
ΔH = 172.9 - 175.9 = -3.0 kcal/mol